**Computed geometry (gas phase, Å, at the energy minimum)**

**CC(=O)NC=C=CCN, C6H10N2O**

19
C6H10N2O
N -0.65 0.58 -1.05
H -0.09 1.98 -3.09
C 0.21 0.15 2.42
C 1.39 -0.70 2.84
C -1.26 0.35 -2.25
C -1.00 -0.12 0.11
N 1.85 -1.69 1.90
C -0.76 1.18 -3.40
O -2.14 -0.48 -2.38
H -0.23 0.53 -4.10
H -1.61 1.61 -3.92
H 1.13 -1.20 3.78
H -0.14 0.89 3.13
H 0.08 1.28 -0.99
H 2.13 -1.25 1.03
C -0.40 0.04 1.26
H 1.09 -2.31 1.65
H -1.82 -0.80 -0.03
H 2.22 -0.03 3.09

Rotational constants (GHz): 4.084, 0.600, 0.591

**CC(=O)NC=C=CCP(C)C, C8H14NOP**

25
C8H14NOP
C 0.50 -2.02 -0.63
H -1.76 -1.20 0.90
H 2.25 4.37 -1.80
H -1.94 -3.51 -0.13
O -0.39 4.30 -0.84
H -1.01 2.80 0.91
C -1.16 -3.98 0.48
P 0.12 -2.77 1.01
C 0.47 3.46 -1.07
H -1.62 -4.43 1.36
N 0.57 2.30 -0.35
C -0.24 -0.23 2.06
C -0.30 2.01 0.71
H -0.40 -1.71 -1.16
H 1.15 -1.16 -0.49
H -1.53 -1.87 2.52
H 2.02 2.72 -2.40
C -1.01 -1.45 1.66
H 1.29 1.64 -0.58
H -0.69 -4.77 -0.10
H 0.38 -0.32 2.95
H 1.03 4.05 -3.03
C -0.25 0.89 1.39
H 1.04 -2.75 -1.24
C 1.51 3.64 -2.15

Rotational constants (GHz): 2.088, 0.331, 0.303

**CC(=O)NCC=C=CC(N)=O, C7H10N2O2**

21
C7H10N2O2
H -0.93 1.76 1.83
C -2.00 0.48 0.51
C 2.27 1.09 -0.60
N 0.24 -2.43 0.67
O 1.11 0.37 1.36
H 2.44 0.09 -0.99
O -0.26 -3.62 -1.20
H 0.86 -3.16 0.97
N 0.03 1.81 0.01
H 0.01 2.23 -0.90
H -1.79 2.62 0.56
C -1.17 -1.45 -1.04
H -2.94 0.38 1.05
C -0.35 -2.60 -0.54
C -1.19 1.73 0.77
H 0.36 -1.50 1.06
C 1.10 1.05 0.34
H 3.15 1.38 -0.04
H 2.12 1.78 -1.43
C -1.61 -0.47 -0.29
H -1.44 -1.52 -2.09

Rotational constants (GHz): 1.586, 0.783, 0.632

**CC(=O)NCC=C=CC1CC1, C9H13NO**

24
C9H13NO
H 1.40 -0.81 -0.84
C -2.24 2.25 -2.95
O 3.14 -1.22 2.41
H 1.40 -4.01 2.33
H -2.86 4.06 -1.82
C -1.58 2.26 -1.60
C 1.53 -0.63 0.22
C -0.59 0.63 -0.02
H -2.46 0.40 -0.86
H 0.46 0.54 1.77
C -1.58 1.02 -0.80
H 2.49 -0.15 0.39
H -0.69 2.87 -1.50
H 2.11 -3.24 3.77
C 2.23 -3.41 2.71
H 3.16 -3.96 2.56
C 2.36 -2.07 2.02
H -2.69 1.32 -3.27
H -1.78 2.83 -3.74
H -3.76 2.55 -1.37
N 1.58 -1.90 0.92
H 0.85 -2.57 0.74
C 0.41 0.25 0.73
C -2.88 2.99 -1.81

Rotational constants (GHz): 4.632, 0.305, 0.301

**CC(=O)NCC=C=Cc1ccc(C)cc1, C13H15NO**

30
C13H15NO
C -1.20 0.17 -1.62
C -1.70 3.40 -0.01
C 1.87 2.25 0.29
H 1.88 1.19 0.01
C 0.62 -3.04 -0.89
H 2.54 2.38 1.13
H 0.82 -4.46 2.10
H -1.11 0.14 -2.71
H -3.52 2.14 -0.29
H -1.89 3.54 1.05
C 0.46 2.59 0.72
N -0.28 3.30 -0.19
C -2.45 2.17 -0.48
H -2.06 4.28 -0.54
C 0.17 -1.95 1.19
H 0.24 -1.92 2.27
C 0.71 -3.03 0.49
O 0.02 2.25 1.80
H 2.21 2.85 -0.56
H 2.38 -3.81 1.60
C -0.46 -0.91 0.52
H 1.03 -3.87 -1.45
C -0.00 -2.00 -1.57
H -0.07 -2.02 -2.65
C 1.41 -4.14 1.24
H 1.56 -5.01 0.59
C -0.55 -0.92 -0.88
H 0.08 3.34 -1.12
H -0.85 -0.07 1.07
C -1.86 1.16 -1.08

Rotational constants (GHz): 1.086, 0.347, 0.303